**Geometry and vibrations, computed (isolated molecules, Å, at the energy minimum)**

CC(C)[C@H]1C[N@@]1S(C)(=O)=O, C6H13NO2S:

Harmonic vibrations (cm^-1): 50, 89, 129, 167, 217, 223, 233, 248, 274, 316, 338, 347, 442, 468, 486, 516, 599, 640, 779, 807, 888, 920, 941, 975, 982, 985, 1000, 1006, 1091, 1128, 1155, 1175, 1190, 1199, 1230, 1298, 1326, 1358, 1360, 1376, 1406, 1425, 1444, 1462, 1465, 1495, 1500, 1506, 1514, 1524, 3029, 3031, 3069, 3069, 3101, 3107, 3119, 3128, 3133, 3142, 3172, 3188, 3230
Zero-point energy: 510 kJ/mol
Entropy at 298.15 K (vibrations below 60 cm^-1 counted as 60): 431.3 J/(mol K)
Rotational constants (GHz): 2.144, 0.840, 0.741

23
C6H13NO2S
S 1.606 0.999 -0.315
H -2.774 0.384 -0.989
H -1.198 -2.716 0.459
H -2.708 -1.804 0.362
C -0.682 -0.059 0.736
H 1.089 -1.256 1.197
H 3.602 2.158 -0.175
C 2.791 1.988 0.529
H -2.070 -2.605 -1.072
C 0.442 -0.485 1.597
H -1.544 0.374 1.231
H 0.377 -0.413 2.672
C -1.790 -2.056 -0.174
H -0.090 -1.078 -1.038
C -1.840 0.093 -1.473
O 0.990 1.783 -1.338
O 2.234 -0.243 -0.660
H 2.320 2.923 0.816
H 3.149 1.442 1.397
N 0.499 0.816 0.907
C -1.019 -0.792 -0.542
H -1.293 0.993 -1.746
H -2.092 -0.449 -2.384

C=C[C@H]([SiH3])C[C@H](C=C)c1ccc(C#N)cc1, C14H17NSi:

Harmonic vibrations (cm^-1): 25, 30, 45, 68, 76, 78, 102, 128, 142, 176, 195, 205, 251, 264, 298, 309, 373, 407, 426, 459, 488, 524, 552, 564, 596, 618, 653, 658, 673, 745, 765, 806, 846, 853, 858, 875, 922, 928, 940, 944, 962, 963, 973, 977, 989, 1015, 1022, 1040, 1046, 1085, 1102, 1124, 1148, 1196, 1201, 1222, 1228, 1251, 1276, 1299, 1322, 1324, 1328, 1352, 1356, 1377, 1443, 1457, 1463, 1486, 1546, 1611, 1658, 1680, 1690, 2238, 2243, 2260, 2280, 3017, 3032, 3048, 3067, 3122, 3135, 3143, 3146, 3182, 3184, 3208, 3209, 3236, 3237
Zero-point energy: 694 kJ/mol
Entropy at 298.15 K (vibrations below 60 cm^-1 counted as 60): 562.7 J/(mol K)
Rotational constants (GHz): 0.948, 0.201, 0.189

33
C14H17NSi
C 4.306 2.617 2.545
H -1.249 0.463 0.997
H 1.215 2.361 -0.834
C 1.319 0.577 0.349
H -3.027 -2.439 1.864
C 0.750 -1.626 -2.384
C -2.697 0.029 -1.288
H 1.143 -2.544 -2.798
C 0.776 -1.389 -1.074
H 0.333 -0.903 -3.074
H -2.897 1.017 -0.880
H -0.094 0.529 -1.231
C 1.694 1.875 0.006
C 0.243 -0.139 -0.434
C -2.173 -0.984 -0.318
C -0.967 -0.451 0.466
H 2.956 3.558 0.448
H -2.764 -1.168 -3.021
H 1.679 -1.044 1.720
C 1.951 -0.037 1.434
C 2.930 0.626 2.157
H 3.416 0.147 2.994
C -2.952 -0.199 -2.577
H 1.195 -2.134 -0.404
H -3.360 0.572 -3.214
C 2.672 2.552 0.721
H -4.066 -0.294 1.556
H -1.874 -1.880 -0.872
C 3.294 1.927 1.800
H -0.667 -1.175 1.229
Si -3.553 -1.492 0.858
H -4.655 -2.129 0.112
N 5.123 3.175 3.147

C=C[C@H]([SiH3])C[C@@H](C=C)c1ccc(C#N)cc1, C14H17NSi:

Harmonic vibrations (cm^-1): 31, 36, 47, 79, 87, 97, 105, 136, 144, 161, 214, 220, 230, 270, 307, 328, 366, 409, 456, 465, 504, 542, 551, 573, 599, 616, 625, 654, 676, 733, 756, 806, 829, 856, 857, 896, 927, 939, 940, 961, 962, 966, 974, 986, 992, 1001, 1024, 1028, 1041, 1081, 1104, 1127, 1159, 1180, 1199, 1219, 1226, 1237, 1288, 1295, 1323, 1324, 1332, 1346, 1370, 1382, 1444, 1456, 1458, 1490, 1545, 1611, 1657, 1679, 1688, 2238, 2243, 2261, 2279, 3018, 3022, 3027, 3069, 3124, 3141, 3144, 3158, 3182, 3186, 3207, 3208, 3235, 3242
Zero-point energy: 695 kJ/mol
Entropy at 298.15 K (vibrations below 60 cm^-1 counted as 60): 555.8 J/(mol K)
Rotational constants (GHz): 0.618, 0.284, 0.239

33
C14H17NSi
C -4.336 -2.246 -0.453
C -0.415 -0.984 0.503
H -1.317 -0.043 2.209
C 1.719 -0.108 3.224
H 0.175 -2.037 -1.267
C -1.493 -0.634 1.320
C 0.793 1.421 -0.857
H 2.164 -0.172 -3.650
H 1.969 -0.511 4.194
H 1.315 -1.983 2.409
C 0.980 -0.495 0.831
H -3.613 -0.769 1.644
H 1.778 0.965 3.108
H 0.377 0.120 -3.271
N -5.411 -2.588 -0.717
C -0.653 -1.765 -0.627
C 1.360 -0.915 2.226
H -2.117 -2.790 -1.823
C -1.937 -2.185 -0.946
H 0.391 3.681 -2.395
H 2.806 0.888 -1.569
H -0.044 3.917 -0.033
C -2.781 -1.042 1.011
Si 0.838 3.295 -1.044
H -0.223 1.107 -1.117
H 1.663 -0.997 0.138
C 1.098 1.015 0.591
H 2.220 3.777 -0.829
C 1.414 0.218 -2.976
H 0.421 1.539 1.271
H 2.113 1.330 0.850
C 1.753 0.808 -1.829
C -3.006 -1.820 -0.128

C=C/C=N/C(=O)CC#N, C6H6N2O:

Harmonic vibrations (cm^-1): 35, 47, 127, 137, 166, 210, 340, 350, 354, 464, 519, 614, 638, 737, 883, 939, 968, 971, 979, 1006, 1031, 1187, 1223, 1261, 1309, 1310, 1367, 1456, 1464, 1651, 1693, 1769, 2303, 3068, 3075, 3147, 3154, 3199, 3253
Zero-point energy: 290 kJ/mol
Entropy at 298.15 K (vibrations below 60 cm^-1 counted as 60): 402.1 J/(mol K)
Rotational constants (GHz): 2.515, 0.982, 0.756

15
C6H6N2O
C 0.209 0.833 -0.328
H -2.014 -1.942 2.053
N -0.558 -3.224 -0.442
H -0.763 1.159 -0.708
N 0.295 0.072 0.696
H 2.167 2.423 -2.639
H -0.284 -1.979 2.438
H 2.347 0.969 -0.641
C -0.904 -0.262 1.341
H 0.326 2.379 -2.489
C -1.018 -1.745 1.667
C 1.391 1.291 -1.032
O -1.735 0.536 1.697
C 1.292 2.073 -2.112
C -0.752 -2.581 0.499